Distorted molecules: calculated positions (Å), relaxed positions (Å), forces (eV/Å, ±0.009) and work on the way back, half of force times distance (eV); atoms in the order of the SMILES, hydrogens last

CC(C)(C)CC(=O)C(=O)CF

atom x y z x0 y0 z0 Fx Fy Fz work
C1 0.394 -1.581 1.397 0.370 -1.584 1.417 -1.360 0.373 0.710 0.023
C2 -0.562 -1.030 0.343 -0.569 -1.032 0.348 0.192 -0.041 -0.447 -0.002
C3 -1.307 0.194 0.893 -1.308 0.189 0.892 1.802 0.133 0.184 -0.001
C4 -1.568 -2.099 -0.073 -1.584 -2.103 -0.041 -0.604 0.074 2.311 0.042
C5 0.243 -0.679 -0.933 0.228 -0.666 -0.928 -1.367 1.259 -1.023 0.016
C6 1.160 0.495 -0.738 1.156 0.491 -0.717 -0.729 0.242 0.239 0.003
O7 2.255 0.420 -0.247 2.269 0.404 -0.240 1.002 -0.175 0.296 0.009
C8 0.660 1.915 -1.098 0.666 1.890 -1.119 -0.384 -1.784 -0.636 0.028
O9 -0.367 2.025 -1.719 -0.374 2.058 -1.702 0.022 0.654 0.138 0.012
C10 1.606 2.991 -0.720 1.600 3.016 -0.737 -0.401 1.723 -0.494 0.027
F11 1.073 4.221 -1.146 1.069 4.218 -1.118 0.430 -0.760 0.446 0.007
H12 0.865 -2.477 1.103 0.876 -2.483 1.062 0.660 -0.988 -0.738 0.022
H13 -0.189 -1.873 2.284 -0.198 -1.844 2.310 0.165 0.374 -0.039 0.004
H14 1.150 -0.867 1.664 1.133 -0.860 1.697 0.297 0.323 0.234 0.002
H15 -0.559 0.954 1.242 -0.614 0.949 1.256 -0.759 -0.531 -0.132 0.021
H16 -1.946 0.651 0.178 -1.940 0.644 0.129 -0.444 0.382 -0.801 0.017
H17 -1.912 -0.110 1.715 -1.937 -0.103 1.733 -0.366 -0.160 0.820 0.011
H18 -1.099 -2.969 -0.470 -1.085 -2.979 -0.459 0.450 -0.658 -0.324 0.005
H19 -2.268 -1.721 -0.783 -2.288 -1.724 -0.782 -0.532 0.305 -0.552 0.005
H20 -2.143 -2.410 0.858 -2.152 -2.422 0.834 0.547 0.247 -1.137 0.010
H21 -0.500 -0.394 -1.753 -0.472 -0.415 -1.725 1.008 -0.504 0.966 0.033
H22 0.833 -1.527 -1.226 0.831 -1.523 -1.228 0.267 -0.396 -0.207 -0.001
H23 2.562 2.856 -1.219 2.566 2.871 -1.224 0.051 -0.131 0.057 -0.001
H24 1.755 3.015 0.353 1.760 3.012 0.341 0.052 0.042 0.131 -0.001

Sum of the work: 0.291 eV. Energy above the relaxed shape: 0.293 eV

C=C(/C=C\N(C)C)CC#N

atom x y z x0 y0 z0 Fx Fy Fz work
C1 -1.262 2.123 1.448 -1.189 2.177 1.349 1.173 3.481 -0.022 0.138
C2 -0.690 0.999 1.153 -0.706 0.946 1.156 -2.935 -4.363 0.034 0.139
C3 0.654 0.654 1.186 0.734 0.648 1.229 6.315 3.560 2.449 0.295
C4 1.527 -0.020 0.426 1.424 -0.192 0.439 -4.946 -3.043 -2.261 0.502
N5 0.850 -0.893 -0.605 0.946 -0.858 -0.695 1.125 1.871 -2.244 0.188
C6 0.274 -0.003 -1.752 0.363 -0.006 -1.726 5.511 4.335 3.405 0.283
C7 1.768 -1.832 -1.319 1.900 -1.798 -1.258 8.414 8.342 10.763 1.025
C8 -1.546 -0.294 1.047 -1.610 -0.257 0.969 -2.222 3.119 1.623 0.066
C9 -2.938 -0.042 0.714 -3.000 0.091 0.690 -10.322 4.048 -0.952 0.601
N10 -4.163 0.374 0.525 -4.098 0.377 0.472 9.737 -3.450 1.372 0.275
H11 -2.326 2.355 1.431 -2.250 2.380 1.326 0.429 -0.220 0.147 0.006
H12 -0.456 2.904 1.531 -0.519 3.007 1.524 -1.505 -0.088 0.233 0.042
H13 1.368 1.319 1.903 1.295 1.146 2.009 -2.033 -1.325 -1.061 0.133
H14 2.425 -0.386 0.778 2.465 -0.385 0.683 2.125 -0.039 0.425 0.022
H15 -0.406 0.766 -1.402 -0.349 0.690 -1.293 -0.214 -0.333 0.108 0.012
H16 -0.076 -0.645 -2.383 -0.155 -0.629 -2.453 -2.556 -3.440 -3.899 0.210
H17 1.196 0.675 -2.387 1.135 0.574 -2.247 -2.313 -2.034 1.914 0.307
H18 2.747 -1.237 -1.704 2.766 -1.291 -1.703 -2.184 -0.791 0.131 0.001
H19 1.448 -2.311 -1.997 1.411 -2.385 -2.033 -4.958 -6.474 -8.854 0.491
H20 2.354 -2.414 -0.550 2.248 -2.477 -0.485 -1.298 -0.133 -0.661 0.052
H21 -1.274 -0.851 0.294 -1.232 -0.896 0.170 2.268 -2.849 -4.198 0.372
H22 -1.543 -0.996 1.837 -1.580 -0.862 1.877 0.387 -0.174 1.547 0.012

Sum of the work: 5.170 eV. Energy above the relaxed shape: 5.223 eV